# Reaction enthalpies from bond strengths, computed (isolated molecules, 298.15 K, bond dissociation enthalpies in kJ/mol, from a machine-learned potential, ±2 kJ/mol)

CN(C)c1nc(O)co1 + Br (hydrogen bromide) → CN(C)c1nc(Br)co1 + O (water)
Broken: C-O in CN(C)c1nc(O)co1 493, Br-H in Br (hydrogen bromide) 365
Formed: C-Br in CN(C)c1nc(Br)co1 358, O-H in O (water) 496
ΔH = 858 - 854 = 4 kJ/mol